## Calculated electron affinities of radicals (isolated molecules, 298.15 K, ±0.6 kcal/mol)

| radical | anion | electron affinity (kcal/mol) |
| --- | --- | --- |
| COC1(C(F)=N[O])CC(C(C)=O)c2nscc21 | COC1(C(F)=N[O-])CC(C(C)=O)c2nscc21 | 55.2 |
| COC1(C(F)=NO)C[C](C(C)=O)c2nscc21 | COC1(C(F)=NO)C[C-](C(C)=O)c2nscc21 | 54.4 |
| [CH2]C(=O)C1CC(OC)(C(F)=NO)c2csnc21 | [CH2-]C(=O)C1CC(OC)(C(F)=NO)c2csnc21 | 52.4 |
| COC1(C(F)F)C[C](C#N)CN1 | COC1(C(F)F)C[C-](C#N)CN1 | 38.9 |
| COC1(C(F)F)CC(C#N)C[N]1 | COC1(C(F)F)CC(C#N)C[N-]1 | 52.8 |
| COC1(C(F)F)[N]c2n[nH]cc2C1N | COC1(C(F)F)[N-]c2n[nH]cc2C1N | 49.4 |
| COC1(C(F)F)NC2=N[N]C=C2C1N | COC1(C(F)F)Nc2n[n-]cc2C1N | 60.4 |
| COC1(C(F)F)Nc2n[nH]cc2C1[NH] | COC1(C(F)F)Nc2n[nH]cc2C1[NH-] | 36.3 |